Reaction energies (computed, isolated molecules, 298.15 K, from a machine-learned potential, ±4 kJ/mol):

reaction: reaction enthalpy (kJ/mol), Gibbs energy of reaction (kJ/mol)
- CS(=O)(=O)c1cn[nH]c1CSc1cc(N)ccc1Cl + O[N+](=O)[O-] → CS(=O)(=O)c1cn[nH]c1CSc1cc(N)cc([N+](=O)[O-])c1Cl + O: -98.1, -92.1
- CS(=O)(=O)c1cn[nH]c1CSc1cc(N)ccc1Cl + ClCl → Nc1ccc(Cl)c(SCc2[nH]ncc2S(=O)(=O)CCl)c1 + Cl: -99.1, -96.4
- CS(=O)(=O)c1cn[nH]c1CSc1cc(N)ccc1Cl + OO → CS(=O)(=O)c1cn[nH]c1CS(=O)c1cc(N)ccc1Cl + O: -223.6, -217.3
- CS(=O)(=O)c1cn[nH]c1CSc1cc(N)ccc1Cl + ClCl → CS(=O)(=O)c1c(Cl)n[nH]c1CSc1cc(N)ccc1Cl + Cl: -105.7, -103.1